## Bond strengths, calculated (isolated molecules, 298.15 K, ±0.5 kcal/mol)

### CSC1OC1C=O

bond	radicals formed	bond dissociation enthalpy (kcal/mol)
C-H	CS[C]1OC1C=O + hydrogen atom, [H]	98.1
C-H	[CH2]SC1OC1C=O + hydrogen atom, [H]	95.5
C-H	CSC1O[C]1C=O + hydrogen atom, [H]	94.4
C-H	CSC1OC1[C]=O + hydrogen atom, [H]	91.3
C-C	CSC1[CH]O1 + formyl radical, [CH]=O	87.2
C-S	C[S] + O=CC1[CH]O1	77.9
C-S	methyl radical, [CH3] + O=CC1OC1[S]	73.8

### CSC1OC1S(C)(=O)=O

bond	radicals formed	bond dissociation enthalpy (kcal/mol)
C-H	[CH2]S(=O)(=O)C1OC1SC + hydrogen atom, [H]	104.7
C-H	CSC1O[C]1S(C)(=O)=O + hydrogen atom, [H]	103.7
C-H	CS[C]1OC1S(C)(=O)=O + hydrogen atom, [H]	100.6
C-H	[CH2]SC1OC1S(C)(=O)=O + hydrogen atom, [H]	95.8
C-S	C[S] + CS(=O)(=O)C1[CH]O1	79.6
C-S	methyl radical, [CH3] + CS(=O)(=O)C1OC1[S]	74.5
C-S	CSC1OC1[S](=O)=O + methyl radical, [CH3]	73.2
C-S	CSC1[CH]O1 + C[S](=O)=O	72.8

### CSC1OC1c1ccc([N+](=O)[O-])cc1

bond	radicals formed	bond dissociation enthalpy (kcal/mol)
C-H	CSC1OC1c1c[c]c([N+](=O)[O-])cc1 + hydrogen atom, [H]	115.6
C-H	CSC1OC1c1[c]cc([N+](=O)[O-])cc1 + hydrogen atom, [H]	113.8
C-C	CSC1[CH]O1 + O=[N+]([O-])c1cc[c]cc1	109.9
C-H	CS[C]1OC1c1ccc([N+](=O)[O-])cc1 + hydrogen atom, [H]	98.8
C-H	[CH2]SC1OC1c1ccc([N+](=O)[O-])cc1 + hydrogen atom, [H]	95.5
C-H	CSC1O[C]1c1ccc([N+](=O)[O-])cc1 + hydrogen atom, [H]	94.0
C-S	C[S] + O=[N+]([O-])c1ccc(C2[CH]O2)cc1	78.7
C-S	methyl radical, [CH3] + O=[N+]([O-])c1ccc(C2OC2[S])cc1	74.3
C-N	CSC1OC1c1cc[c]cc1 + O=[N+][O-]	73.6